Reaction enthalpies from bond strengths, computed (gas phase, 298.15 K, bond dissociation enthalpies in kJ/mol, machine-learned potential, ±2 kJ/mol)

BrC=Cc1ccccc1 + hydrogen fluoride, F → FC=Cc1ccccc1 + hydrogen bromide, Br
Broken: C-Br in BrC=Cc1ccccc1 334.2, F-H in hydrogen fluoride, F 570.3
Formed: C-F in FC=Cc1ccccc1 516.3, Br-H in hydrogen bromide, Br 364.7
ΔH = 904.5 - 881.0 = 23.5 kJ/mol

BrC=Cc1cccs1 + hydrogen, [H][H] → hydrogen bromide, Br + 2-vinylthiophene, C=Cc1cccs1
Broken: Br-C in BrC=Cc1cccs1 337.1, H-H in hydrogen, [H][H] 435.4
Formed: Br-H in hydrogen bromide, Br 364.7, C-H in 2-vinylthiophene, C=Cc1cccs1 467.3
ΔH = 772.5 - 832.0 = -59.5 kJ/mol